Enthalpies of homolysis (calculated, gas phase, 298.15 K, ±0.4 kcal/mol)

CCC=CCF:

bond: radicals formed | enthalpy of homolysis (kcal/mol)
- C-H: CCC=[C]CF + [H] (hydrogen atom) | 110.1
- C-H: CC[C]=CCF + [H] (hydrogen atom) | 108.2
- C-C: [CH]=CCC + [CH2]F | 102.8
- C-H: [CH2]CC=CCF + [H] (hydrogen atom) | 101.7
- C-C: [CH2]C (ethyl radical) + [CH]=CCF | 101.1
- C-F: [CH2]C=CCC + [F] (fluorine atom) | 97.5
- C-H: CCC=C[CH]F + [H] (hydrogen atom) | 84.6
- C-H: C[CH]C=CCF + [H] (hydrogen atom) | 84.4
- C-C: [CH3] (methyl radical) + [CH2]C=CCF | 75.2

CCC=CN:

- C-H: CC[C]=CN + [H] (hydrogen atom) | 109.9
- C-H: CCC=[C]N + [H] (hydrogen atom) | 106.3
- C-H: [CH2]CC=CN + [H] (hydrogen atom) | 101.6
- C-N: [CH]=CCC + [NH2] (amino radical) | 101.5
- C-C: [CH2]C (ethyl radical) + [CH]=CN | 100.5
- N-H: CCC=C[NH] + [H] (hydrogen atom) | 86.0
- C-H: C[CH]C=CN + [H] (hydrogen atom) | 83.0
- C-C: [CH3] (methyl radical) + [CH2]C=CN | 71.4